Computed positions (Å), displacements from the relaxed shape (Å), forces (eV/Å, ±0.009) and work on the way back, half of force times distance (eV), distorted molecules. Atoms in the order of the SMILES, hydrogens last

# NC/C(O)=C\C(=O)CB(O)O

21
positions, displacements, forces, work
N -0.364 -2.407 -2.707 0.056 0.004 0.016 -2.668 -3.690 3.071 0.058
C -0.400 -1.258 -1.824 0.053 -0.029 0.031 -4.243 3.131 -2.122 0.191
C 0.812 -1.246 -1.087 0.004 -0.045 -0.078 3.101 1.821 3.388 0.167
O 1.723 -2.205 -1.422 0.042 -0.045 -0.118 0.849 2.905 3.021 0.226
C 1.070 -0.281 -0.073 -0.011 0.030 -0.046 0.148 -2.129 -0.468 0.022
C 0.106 0.715 0.376 -0.070 -0.043 0.040 2.147 -0.455 -1.060 0.087
O -0.845 0.984 -0.322 0.035 0.007 -0.054 -2.261 0.358 -0.581 0.023
C 0.468 1.587 1.530 -0.087 -0.045 0.023 4.581 0.177 0.198 0.201
B -0.621 1.929 2.517 0.044 0.003 0.022 -2.285 -0.054 -0.303 0.054
O -1.867 1.964 1.958 0.068 0.014 -0.084 -0.459 0.417 1.890 0.092
O -0.485 2.140 3.852 -0.015 -0.060 0.034 2.485 0.291 0.700 0.015
H -0.583 -2.143 -3.592 0.008 0.029 0.094 -0.724 0.818 -3.077 0.136
H -1.147 -3.175 -2.444 -0.036 -0.083 0.004 2.465 2.421 -0.656 0.146
H -1.364 -1.055 -1.164 -0.043 0.149 0.039 1.991 -0.924 -1.123 0.134
H -0.527 -0.218 -2.501 -0.029 0.096 -0.060 0.713 -2.571 1.633 0.183
H 1.313 -2.709 -2.076 0.069 -0.040 -0.054 -1.416 -1.528 -2.149 -0.040
H 1.957 -0.329 0.557 -0.058 0.083 0.052 0.031 -0.369 -0.542 0.030
H 0.874 2.529 1.061 0.042 -0.076 -0.024 -0.744 -0.566 0.239 -0.003
H 1.448 1.250 2.051 0.010 0.002 0.034 -1.547 0.015 -0.755 0.021
H -1.919 1.649 1.060 0.014 -0.076 -0.039 0.369 0.023 -0.611 -0.014
H 0.495 2.153 4.128 0.046 0.002 0.051 -2.530 -0.091 -0.694 0.076

Sum of the work: 1.803 eV. Energy above the relaxed shape: 1.873 eV

# C=CCCC(=O)NCc1ccc(F)cc1

29
positions, displacements, forces, work
C 1.803 1.051 -1.288 -0.020 0.002 -0.022 2.397 -0.449 2.074 0.047
C 3.039 0.663 -0.755 0.036 0.018 0.042 -3.075 0.757 -3.415 0.120
C 3.365 0.431 0.630 -0.002 -0.001 -0.012 -0.002 0.440 2.049 0.013
C 2.231 0.763 1.656 -0.029 0.030 0.015 1.241 -1.395 -0.415 0.042
C 1.116 -0.270 1.594 -0.035 0.030 0.016 3.506 -3.148 -0.844 0.115
O 1.379 -1.494 1.400 -0.001 -0.011 0.007 -0.556 2.368 0.454 0.011
N -0.086 0.175 1.756 0.018 -0.004 -0.030 -3.044 2.048 0.511 0.039
C -1.261 -0.654 1.640 0.014 0.016 0.001 -0.669 -0.939 0.262 0.012
C -1.871 -0.572 0.250 -0.006 0.028 -0.004 0.686 -0.543 0.296 0.010
C -3.125 -0.009 0.045 -0.005 0.031 0.009 0.407 -0.270 -0.906 0.009
C -3.636 0.078 -1.262 0.016 0.023 -0.015 -0.555 0.253 1.259 0.011
C -2.877 -0.408 -2.296 0.022 0.010 0.007 -2.085 0.855 -0.402 0.020
F -3.389 -0.344 -3.543 0.008 -0.017 0.004 0.194 -0.006 0.077 -0.001
C -1.676 -0.961 -2.096 -0.029 0.024 0.030 3.226 -1.867 -1.720 0.095
C -1.128 -1.095 -0.834 0.007 -0.020 0.006 -2.005 1.431 0.586 0.020
H 1.665 1.213 -2.344 0.006 0.046 -0.016 -0.005 -0.099 -0.030 0.002
H 0.986 1.284 -0.599 0.004 0.021 0.023 0.149 -0.110 -0.506 0.007
H 3.794 0.445 -1.509 -0.001 0.009 -0.002 0.112 0.050 0.295 0.000
H 4.247 1.041 0.897 0.007 -0.003 0.020 -0.268 -0.192 -0.049 0.001
H 3.663 -0.603 0.782 -0.010 0.004 0.006 -0.026 -0.162 0.018 0.000
H 2.705 0.687 2.643 0.036 -0.004 -0.009 -0.369 0.191 -0.122 0.006
H 1.864 1.748 1.479 0.001 0.009 -0.016 -0.279 0.815 0.077 -0.003
H -0.257 1.183 1.774 -0.022 0.009 -0.007 0.346 -0.692 0.036 0.007
H -2.016 -0.390 2.412 0.003 -0.014 0.033 0.565 0.048 -0.468 0.007
H -0.922 -1.686 1.859 0.024 -0.004 -0.006 -0.209 0.557 -0.202 0.003
H -3.687 0.331 0.894 0.009 0.005 0.017 -0.255 0.192 0.112 0.000
H -4.630 0.485 -1.405 -0.006 0.000 0.026 0.171 -0.030 -0.268 0.004
H -1.105 -1.350 -2.993 -0.008 -0.004 -0.010 -0.787 0.521 1.160 0.004
H -0.180 -1.499 -0.657 -0.021 0.014 0.018 1.187 -0.624 0.081 0.016

Sum of the work: 0.618 eV. Energy above the relaxed shape: 0.620 eV